Calculated positions (Å), relaxed molecules. Atoms in the order of the SMILES, hydrogens last

COC(=O)CC(=O)/C=C/SC

Bonds of each atom but hydrogen, with their lengths:
C1: O2 1.434, H12 1.087, H13 1.086, H14 1.083
O2: C1 1.434, C3 1.340
C3: O2 1.340, O4 1.205, C5 1.507
O4: C3 1.205
C5: C3 1.507, C6 1.526, H15 1.085, H16 1.089
C6: C5 1.526, O7 1.214, C8 1.475
O7: C6 1.214
C8: C6 1.475, C9 1.343, H17 1.081
C9: C8 1.343, S10 1.726, H18 1.085
S10: C9 1.726, C11 1.803
C11: S10 1.803, H19 1.087, H20 1.086, H21 1.087

Double bonds: C3=O4, C6=O7, C8=C9

C8=C9 E: C6 and S10 on opposite sides

Positions:
C1 1.055 2.248 2.910
O2 0.396 0.986 2.738
C3 1.117 0.070 2.078
O4 2.235 0.263 1.671
C5 0.326 -1.196 1.874
C6 -0.548 -1.100 0.627
O7 -1.740 -1.322 0.693
C8 0.144 -0.749 -0.627
C9 -0.570 -0.646 -1.760
S10 0.096 -0.238 -3.299
C11 -1.392 -0.294 -4.315
H12 1.959 2.123 3.500
H13 1.314 2.669 1.943
H14 0.342 2.878 3.428
H15 -0.324 -1.389 2.721
H16 1.037 -2.009 1.738
H17 1.211 -0.578 -0.600
H18 -1.639 -0.824 -1.716
H19 -1.091 -0.006 -5.319
H20 -1.801 -1.300 -4.339
H21 -2.133 0.412 -3.948

N[C@@H]1CC[C@H](c2ccccc2)C1

Bonds of each atom but hydrogen, with their lengths:
N1: C2 1.467, H13 1.014, H14 1.012
C2: N1 1.467, C3 1.526, C12 1.533, H15 1.093
C3: C2 1.526, C4 1.526, H16 1.091, H17 1.092
C4: C3 1.526, C5 1.544, H18 1.089, H19 1.088
C5: C4 1.544, C6 1.505, C12 1.556, H20 1.091
C6: C5 1.505, C7 1.398, C11 1.394
C7: C6 1.398, C8 1.389, H21 1.084
C8: C7 1.389, C9 1.392, H22 1.081
C9: C8 1.392, C10 1.388, H23 1.081
C10: C9 1.388, C11 1.393, H24 1.081
C11: C6 1.394, C10 1.393, H25 1.083
C12: C2 1.533, C5 1.556, H26 1.090, H27 1.089

Aromatic bonds: C6:C7, C6:C11, C7:C8, C8:C9, C9:C10, C10:C11

C5 [C@H]: H20, C6, C12 anticlockwise seen from C4

Positions:
N1 1.193 -1.413 -2.067
C2 1.277 -2.051 -0.749
C3 -0.069 -2.696 -0.429
C4 -0.949 -1.506 -0.057
C5 -0.024 -0.605 0.789
C6 -0.369 0.857 0.692
C7 -0.272 1.529 -0.530
C8 -0.604 2.874 -0.627
C9 -1.039 3.573 0.496
C10 -1.139 2.916 1.715
C11 -0.805 1.567 1.809
C12 1.416 -0.962 0.321
H13 1.050 -2.113 -2.786
H14 2.066 -0.949 -2.284
H15 2.094 -2.775 -0.686
H16 -0.460 -3.281 -1.263
H17 0.047 -3.367 0.425
H18 -1.850 -1.787 0.486
H19 -1.249 -0.978 -0.960
H20 -0.124 -0.900 1.835
H21 0.061 0.985 -1.406
H22 -0.527 3.378 -1.580
H23 -1.299 4.619 0.418
H24 -1.478 3.448 2.593
H25 -0.884 1.058 2.762
H26 1.935 -0.090 -0.078
H27 2.002 -1.330 1.162

C=CO[C@@H](/C=C/Cl)OC(F)(F)F

Bonds of each atom but hydrogen, with their lengths:
C1: C2 1.326, H13 1.079, H14 1.077
C2: C1 1.326, O3 1.374, H15 1.081
O3: C2 1.374, C4 1.395
C4: O3 1.395, C5 1.498, O8 1.429, H16 1.089
C5: C4 1.498, C6 1.328, H17 1.082
C6: C5 1.328, Cl7 1.720, H18 1.078
Cl7: C6 1.720
O8: C4 1.429, C9 1.349
C9: O8 1.349, F10 1.337, F11 1.320, F12 1.328
F10: C9 1.337
F11: C9 1.320
F12: C9 1.328

Double bonds: C1=C2, C5=C6

C4 [C@@H]: H16, C5, O8 clockwise seen from O3
C5=C6 E: C4 and Cl7 on opposite sides

Positions:
C1 1.371 -1.916 -1.970
C2 0.845 -1.226 -0.967
O3 -0.348 -0.562 -1.124
C4 -0.789 0.164 -0.018
C5 -0.948 -0.689 1.203
C6 -0.476 -0.357 2.399
Cl7 -0.689 -1.363 3.778
O8 0.114 1.224 0.304
C9 -0.060 2.376 -0.376
F10 -1.264 2.910 -0.147
F11 0.860 3.228 0.035
F12 0.053 2.224 -1.690
H13 0.883 -1.970 -2.931
H14 2.305 -2.432 -1.821
H15 1.309 -1.139 0.006
H16 -1.745 0.585 -0.326
H17 -1.489 -1.614 1.054
H18 0.068 0.553 2.592

C=CCC(=O)CC(=O)[N+](=O)[O-]

Bonds of each atom but hydrogen, with their lengths:
C1: C2 1.332, H12 1.080, H13 1.082
C2: C1 1.332, C3 1.503, H14 1.082
C3: C2 1.503, C4 1.512, H15 1.091, H16 1.090
C4: C3 1.512, O5 1.209, C6 1.522
O5: C4 1.209
C6: C4 1.522, C7 1.495, H17 1.089, H18 1.089
C7: C6 1.495, O8 1.178, N9 1.560
O8: C7 1.178
N9: C7 1.560, O10 1.226, O11 1.208
O10: N9 1.226
O11: N9 1.208

Double bonds: C1=C2, C4=O5, C7=O8, N9=O10

Positions:
C1 0.103 1.690 -2.170
C2 -0.648 1.431 -1.101
C3 -1.424 0.157 -0.917
C4 -0.925 -0.604 0.290
O5 -1.573 -0.744 1.301
C6 0.464 -1.216 0.176
C7 1.019 -1.489 1.537
O8 1.326 -2.511 2.037
N9 1.219 -0.187 2.372
O10 1.062 0.866 1.765
O11 1.531 -0.322 3.531
H12 0.649 2.618 -2.257
H13 0.185 0.984 -2.986
H14 -0.712 2.151 -0.296
H15 -1.310 -0.470 -1.803
H16 -2.482 0.359 -0.753
H17 0.393 -2.169 -0.347
H18 1.122 -0.548 -0.378